# Conformers of O=C(O)C[C@@H](O)CS (calculated, gas phase, atoms numbered as in the SMILES, hydrogens last, ±0.4 kJ/mol)

{"conformer": "1", "shape": "O1-C2-O3-H9 1°; O1-C2-C4-C5 14°; C2-C4-C5-O6 -59°; C4-C5-O6-H13 57°; C4-C5-C7-S8 62°; hydrogen bond O6-H···O1 2.06 Å", "energy_above_the_lowest_kj_per_mol": 0.0}
{"conformer": "2", "shape": "O1-C2-O3-H9 0°; O1-C2-C4-C5 -2°; C2-C4-C5-O6 169°; C4-C5-O6-H13 172°; C4-C5-C7-S8 -176°", "energy_above_the_lowest_kj_per_mol": 0.3}